Electron affinities of radicals, computed (isolated molecules, 298.15 K, ±0.6 kcal/mol)

{"radical": "CN(C=C[CH]C(=O)O)C[SiH3]", "anion": "CN(C=C[CH-]C(=O)O)C[SiH3]", "electron_affinity_kcal_per_mol": 35.0}
{"radical": "CSCNC(=O)[C](CNC(C)=O)C(C)C", "anion": "CSCNC(=O)[C-](CNC(C)=O)C(C)C", "electron_affinity_kcal_per_mol": 41.7}
{"radical": "[CH2]C(=O)NCC(C(=O)NCSC)C(C)C", "anion": "[CH2-]C(=O)NCC(C(=O)NCSC)C(C)C", "electron_affinity_kcal_per_mol": 52.2}
{"radical": "N#Cc1cccc(C(=O)[CH]C2CC2)c1", "anion": "N#Cc1cccc(C(=O)[CH-]C2CC2)c1", "electron_affinity_kcal_per_mol": 52.7}
{"radical": "CN=C[CH]C(=O)O", "anion": "CN=C[CH-]C(=O)O", "electron_affinity_kcal_per_mol": 56.9}
{"radical": "O=S(=O)([CH]Cl)NCCl", "anion": "O=S(=O)([CH-]Cl)NCCl", "electron_affinity_kcal_per_mol": 57.6}
{"radical": "CCc1cccnc1C([NH])=O", "anion": "CCc1cccnc1C([NH-])=O", "electron_affinity_kcal_per_mol": 68.9}
{"radical": "[O]C(C=CC(=O)S)c1ccncc1", "anion": "O=C(S)C=CC([O-])c1ccncc1", "electron_affinity_kcal_per_mol": 73.7}
{"radical": "COCOC(=O)[CH]C(=O)O", "anion": "COCOC(=O)[CH-]C(=O)O", "electron_affinity_kcal_per_mol": 75.7}
{"radical": "CSCNC(=O)C(C[N]C(C)=O)C(C)C", "anion": "CSCNC(=O)C(C[N-]C(C)=O)C(C)C", "electron_affinity_kcal_per_mol": 78.8}
{"radical": "CSC[N]C(=O)C(CNC(C)=O)C(C)C", "anion": "CSC[N-]C(=O)C(CNC(C)=O)C(C)C", "electron_affinity_kcal_per_mol": 79.1}
{"radical": "O=C([S])C=CC(O)c1ccncc1", "anion": "O=C([S-])C=CC(O)c1ccncc1", "electron_affinity_kcal_per_mol": 81.8}
{"radical": "CN=CCC([O])=O", "anion": "CN=CCC(=O)[O-]", "electron_affinity_kcal_per_mol": 83.8}
{"radical": "COCOC(=O)CC([O])=O", "anion": "COCOC(=O)CC(=O)[O-]", "electron_affinity_kcal_per_mol": 91.7}
{"radical": "COC(=O)c1cccc(C([O])=O)c1C#N", "anion": "COC(=O)c1cccc(C(=O)[O-])c1C#N", "electron_affinity_kcal_per_mol": 94.3}